Computed bond dissociation enthalpy by substituent (isolated molecules, 298.15 K, machine-learned potential, ±0.02 eV)

| substituent | molecule | product | bond dissociation enthalpy (eV) |
| --- | --- | --- | --- |
| isopropyl | CC(C)C(N)C(=O)OCc1ccccc1 | CC(C)C([NH])C(=O)OCc1ccccc1 + [H] | 4.357 |
| ethyl | CCC(N)C(=O)OCc1ccccc1 | CCC([NH])C(=O)OCc1ccccc1 + [H] | 4.359 |
| H | NCC(=O)OCc1ccccc1 | [NH]CC(=O)OCc1ccccc1 + [H] | 4.362 |
| acetamido | CC(=O)NC(N)C(=O)OCc1ccccc1 | CC(=O)NC([NH])C(=O)OCc1ccccc1 + [H] | 4.379 |
| phenyl | NC(C(=O)OCc1ccccc1)c1ccccc1 | [NH]C(C(=O)OCc1ccccc1)c1ccccc1 + [H] | 4.391 |
| cyclopropyl | NC(C(=O)OCc1ccccc1)C1CC1 | [NH]C(C(=O)OCc1ccccc1)C1CC1 + [H] | 4.392 |
| mercapto | NC(S)C(=O)OCc1ccccc1 | [NH]C(S)C(=O)OCc1ccccc1 + [H] | 4.414 |
| amino | NC(N)C(=O)OCc1ccccc1 | [NH]C(N)C(=O)OCc1ccccc1 + [H] | 4.417 |
| cyano | N#CC(N)C(=O)OCc1ccccc1 | N#CC([NH])C(=O)OCc1ccccc1 + [H] | 4.468 |
| acetoxy | CC(=O)OC(N)C(=O)OCc1ccccc1 | CC(=O)OC([NH])C(=O)OCc1ccccc1 + [H] | 4.473 |
| carboxy | NC(C(=O)O)C(=O)OCc1ccccc1 | [NH]C(C(=O)O)C(=O)OCc1ccccc1 + [H] | 4.496 |
| methoxy | COC(N)C(=O)OCc1ccccc1 | COC([NH])C(=O)OCc1ccccc1 + [H] | 4.556 |

| substituent | molecule | product | bond dissociation enthalpy (eV) |
| --- | --- | --- | --- |
| trifluoromethyl | O=S(=O)(NCC(F)(F)F)c1ccccc1 | O=S(=O)(NCC(F)(F)F)c1[c]cccc1 + [H] | 4.949 |
| cyano | N#CCNS(=O)(=O)c1ccccc1 | N#CCNS(=O)(=O)c1[c]cccc1 + [H] | 4.950 |
| bromo | O=S(=O)(NCBr)c1ccccc1 | O=S(=O)(NCBr)c1[c]cccc1 + [H] | 4.953 |
| vinyl | C=CCNS(=O)(=O)c1ccccc1 | C=CCNS(=O)(=O)c1[c]cccc1 + [H] | 4.954 |
| mercapto | O=S(=O)(NCS)c1ccccc1 | O=S(=O)(NCS)c1[c]cccc1 + [H] | 4.955 |
| cyclopropyl | O=S(=O)(NCC1CC1)c1ccccc1 | O=S(=O)(NCC1CC1)c1[c]cccc1 + [H] | 4.956 |
| fluoro | O=S(=O)(NCF)c1ccccc1 | O=S(=O)(NCF)c1[c]cccc1 + [H] | 4.959 |
| formyl | O=CCNS(=O)(=O)c1ccccc1 | O=CCNS(=O)(=O)c1[c]cccc1 + [H] | 4.964 |
| hydroxymethyl | O=S(=O)(NCCO)c1ccccc1 | O=S(=O)(NCCO)c1[c]cccc1 + [H] | 4.967 |
| hydroxy | O=S(=O)(NCO)c1ccccc1 | O=S(=O)(NCO)c1[c]cccc1 + [H] | 4.969 |
| amino | NCNS(=O)(=O)c1ccccc1 | NCNS(=O)(=O)c1[c]cccc1 + [H] | 4.969 |
| acetoxy | CC(=O)OCNS(=O)(=O)c1ccccc1 | CC(=O)OCNS(=O)(=O)c1[c]cccc1 + [H] | 4.992 |

| substituent | molecule | product | bond dissociation enthalpy (eV) |
| --- | --- | --- | --- |
| fluoro | FCC(=S)OCOC(F)(F)F | [CH2]F + FC(F)(F)OCO[C]=S | 3.829 |
| cyclopropyl | FC(F)(F)OCOC(=S)CC1CC1 | FC(F)(F)OCO[C]=S + [CH2]C1CC1 | 3.845 |
| methylsulfonyl | CS(=O)(=O)CC(=S)OCOC(F)(F)F | [CH2]S(C)(=O)=O + FC(F)(F)OCO[C]=S | 3.946 |
| H | CC(=S)OCOC(F)(F)F | [CH3] + FC(F)(F)OCO[C]=S | 3.978 |
| 2-hydroxyethyl | OCCCC(=S)OCOC(F)(F)F | [CH2]CCO + FC(F)(F)OCO[C]=S | 3.986 |
| isopropyl | CC(C)CC(=S)OCOC(F)(F)F | [CH2]C(C)C + FC(F)(F)OCO[C]=S | 3.993 |